Bonds broken and formed, computed (gas phase, 298.15 K, bond dissociation enthalpies in kJ/mol, ±1.9 kJ/mol)

CC(CCN)N=[N+]=[N-] + hydrogen ([H][H]) -> methylamine (CN) + CC(C)N=[N+]=[N-]
Broken: C-C in CC(CCN)N=[N+]=[N-] 351, H-H in hydrogen ([H][H]) 435
Formed: C-H in methylamine (CN) 388, C-H in CC(C)N=[N+]=[N-] 430
ΔH = 786 - 818 = -32 kJ/mol